Distorted molecules, calculated forces (eV/Å, ±0.009) and positions (Å). Atoms in the order of the SMILES, hydrogens last

Nc1cccnc1-c1ccc(F)cc1

Energy above the relaxed shape: 7.761 eV

atom Fx Fy Fz x y z
N1 -5.209 -3.791 6.104 -2.318 0.483 -0.004
C2 -19.155 -1.016 1.341 -1.463 -0.569 0.550
C3 0.646 -3.257 3.213 -2.208 -1.654 1.217
C4 6.051 15.409 -9.297 -1.481 -2.824 1.985
C5 -1.520 -3.168 2.729 -0.078 -2.689 1.569
N6 -1.381 5.104 -2.114 0.554 -1.753 1.022
C7 19.964 -1.988 -2.124 -0.296 -0.533 0.582
C8 -0.022 -2.122 2.452 0.568 0.435 -0.334
C9 -4.175 -2.363 2.390 1.721 0.029 -1.120
C10 3.220 1.350 -4.360 2.459 0.921 -1.718
C11 9.081 -0.736 -5.463 2.060 2.256 -1.631
F12 -3.084 -2.479 1.527 3.060 3.267 -2.233
C13 -4.958 9.720 4.676 1.204 2.561 -0.791
C14 -1.128 -2.164 0.398 0.384 1.758 -0.099
H15 2.610 2.706 -6.499 -1.868 0.742 -0.735
H16 3.956 0.615 0.103 -3.408 0.219 -0.130
H17 1.994 0.204 -0.388 -3.358 -1.643 1.307
H18 -6.958 -9.557 4.291 -2.032 -3.463 2.249
H19 0.223 -0.815 0.288 0.587 -3.486 1.822
H20 0.545 -0.632 0.024 1.813 -1.020 -1.260
H21 -1.112 0.694 1.390 3.269 0.593 -2.459
H22 0.502 -2.125 -0.809 1.054 3.703 -0.532
H23 -0.093 0.408 0.129 -0.373 2.083 0.584

C#Cc1cccnc1B(O)O

Energy above the relaxed shape: 0.876 eV

atom Fx Fy Fz x y z
C1 4.712 -3.070 -6.132 -2.080 0.619 2.349
C2 -7.821 5.399 10.311 -1.322 0.141 1.370
C3 2.660 -2.022 -3.595 -0.613 -0.399 0.411
C4 0.131 -0.461 -0.351 -0.874 -1.722 0.038
C5 -0.111 -0.008 0.091 -0.129 -2.301 -0.973
C6 0.044 -0.015 -0.034 0.861 -1.540 -1.585
N7 0.004 0.090 0.043 1.122 -0.283 -1.241
C8 0.382 0.000 -0.383 0.404 0.302 -0.258
B9 -0.016 -0.006 0.031 0.866 1.795 0.001
O10 -0.002 -0.004 -0.015 1.891 2.268 -0.749
O11 0.005 -0.024 -0.016 0.269 2.579 0.933
H12 -0.024 0.059 0.054 -2.671 1.033 3.127
H13 0.014 0.033 0.003 -1.655 -2.273 0.544
H14 0.008 -0.001 -0.002 -0.308 -3.320 -1.285
H15 -0.001 0.002 -0.005 1.467 -1.957 -2.378
H16 0.000 0.001 0.002 2.169 1.565 -1.351
H17 0.012 0.027 0.000 0.670 3.450 0.959

COC(=O)C(=O)CCC(=O)S(C)(=O)=O

Energy above the relaxed shape: 0.415 eV

atom Fx Fy Fz x y z
C1 -2.264 -0.369 1.391 -1.823 -2.234 -3.894
O2 -0.145 0.611 0.981 -1.019 -1.379 -3.102
C3 0.628 -0.637 -1.268 -1.639 -0.889 -2.007
O4 -0.621 -0.071 0.167 -2.756 -1.156 -1.676
C5 -1.353 -0.166 1.319 -0.744 0.029 -1.209
O6 2.237 0.330 -1.055 0.377 0.253 -1.492
C7 -0.375 -0.172 1.852 -1.369 0.581 0.031
C8 -2.302 -2.626 -0.462 -0.339 1.425 0.886
C9 0.765 -0.842 0.424 0.675 0.532 1.491
O10 -0.387 0.862 -0.155 0.770 -0.675 1.450
S11 -0.879 -0.230 0.057 1.917 1.465 2.454
C12 0.667 -0.467 -0.648 3.040 0.201 2.910
O13 0.422 -0.063 -0.270 1.223 1.950 3.622
O14 0.365 0.320 0.025 2.517 2.368 1.523
H15 0.370 0.936 -0.406 -2.143 -3.149 -3.324
H16 0.804 -0.369 -1.439 -1.214 -2.517 -4.687
H17 0.895 -0.448 0.102 -2.758 -1.705 -4.210
H18 0.538 1.368 -1.038 -1.781 -0.292 0.665
H19 0.168 -0.197 0.260 -2.228 1.200 -0.270
H20 -0.258 0.238 0.487 -0.854 1.935 1.678
H21 1.130 1.478 -1.211 0.122 2.138 0.299
H22 0.048 -0.015 0.131 3.806 0.708 3.490
H23 0.154 0.101 -0.139 2.508 -0.539 3.508
H24 -0.609 0.429 0.895 3.507 -0.246 1.992